Electron affinities of radicals (calculated, isolated molecules, 298.15 K, machine-learned potential, ±2 kJ/mol)

radical                         anion                            electron affinity (kJ/mol)
COC(=O)C1=N[N]N=C1              COC(=O)c1cn[n-]n1                389.8
CP(C)c1oc(C[NH])cc1C(F)(F)F     CP(C)c1oc(C[NH-])cc1C(F)(F)F     134.5
[N-]=[N+]=NC(=O)c1cccc(C[O])c1  [N-]=[N+]=NC(=O)c1cccc(C[O-])c1  240.3
[O]S(=O)(=O)OCCBr               O=S(=O)([O-])OCCBr               490.0
[CH2]C(=O)c1cccc(C(=O)NCBr)c1   [CH2-]C(=O)c1cccc(C(=O)NCBr)c1   241.3
[CH2]C(=O)NCOC(=O)CS            [CH2-]C(=O)NCOC(=O)CS            203.1
CC(=O)[N]COC(=O)CS              CC(=O)[N-]COC(=O)CS              308.8
CC(=O)NCOC(=O)[CH]S             CC(=O)NCOC(=O)[CH-]S             199.9
CC(=O)NCOC(=O)C[S]              CC(=O)NCOC(=O)C[S-]              271.9
[CH2]C(=O)OCNC(=O)OCF           [CH2-]C(=O)OCNC(=O)OCF           222.2
CC(=O)OC[N]C(=O)OCF             CC(=O)OC[N-]C(=O)OCF             327.9
N#C[CH]C1C(=O)OCC1c1ccc(F)cc1   N#C[CH-]C1C(=O)OCC1c1ccc(F)cc1   207.7
N#CC[C]1C(=O)OCC1c1ccc(F)cc1    N#CC[C-]1C(=O)OCC1c1ccc(F)cc1    246.1